Heats of reaction, calculated (isolated molecules, 298.15 K, ±4 kJ/mol)

reaction,type,ΔH (kJ/mol)
Brc1nc2ccc(Cc3ccccc3)cc2[nH]1 + O[N+](=O)[O-] = O=[N+]([O-])c1ccc(Cc2ccc3nc(Br)[nH]c3c2)cc1 + O,nitration of the aromatic ring with nitric acid,-127.8
C#Cc1ccc2nc(-c3ccccc3)[nH]c2c1 + C = C#C + Cc1ccc2nc(-c3ccccc3)[nH]c2c1,exchange of groups with methane,35.9